Deprotonation enthalpies (computed, gas phase, 298.15 K, from a machine-learned potential, ±0.5 kcal/mol):

**C=CC(=O)CCO**

ion formed	atom	deprotonation enthalpy (kcal/mol)
C=CC(=O)[CH-]CO	C	353.1
C=CC(=O)CC[O-]	O	367.0

**FC1Cc2[nH]cnc21**

ion formed	atom	deprotonation enthalpy (kcal/mol)
FC1Cc2[n-]cnc21	N	340.7

**C#CCNCC(C)(C)C**

ion formed	atom	deprotonation enthalpy (kcal/mol)
[C-]#CCNCC(C)(C)C	C	376.1
C#CC[N-]CC(C)(C)C	N	381.9

**C#CC(C)CCBr**

ion formed	atom	deprotonation enthalpy (kcal/mol)
[C-]#CC(C)CCBr	C	373.5

**Oc1cncc(O)c1**

ion formed	atom	deprotonation enthalpy (kcal/mol)
[O-]c1cncc(O)c1	O	341.6

**CC(=O)OCC(C)C=O**

ion formed	atom	deprotonation enthalpy (kcal/mol)
CC(=O)OC[C-](C)C=O	C	353.3
[CH2-]C(=O)OCC(C)C=O	C	364.0

**NC(S)c1ccccc1**

ion formed	atom	deprotonation enthalpy (kcal/mol)
NC([S-])c1ccccc1	S	345.2